Conformers (computed, gas phase, atoms numbered as in the SMILES, hydrogens last, ±0.4 kJ/mol)

**O=C(O)CC[C@@H](O)[C@H](O)C(=O)O**

{"conformer": "1", "shape": "O1-C2-O3-H13 1°; O1-C2-C4-C5 16°; C2-C4-C5-C6 -67°; C4-C5-C6-O7 87°; C5-C6-O7-H19 -46°; hydrogen bond O7-H···O1 1.79 Å; hydrogen bond O9-H···O11 2.02 Å; hydrogen bond O12-H···O7 1.79 Å", "relative_energy_kj_per_mol": 0.0}
{"conformer": "2", "shape": "O1-C2-O3-H13 0°; O1-C2-C4-C5 -74°; C2-C4-C5-C6 48°; C4-C5-C6-O7 44°; C5-C6-O7-H19 -75°; hydrogen bond O7-H···O1 1.96 Å; hydrogen bond O9-H···O11 2.01 Å; hydrogen bond O12-H···O7 1.79 Å", "relative_energy_kj_per_mol": 8.4}
{"conformer": "3", "shape": "O1-C2-O3-H13 0°; O1-C2-C4-C5 8°; C2-C4-C5-C6 71°; C4-C5-C6-O7 61°; C5-C6-O7-H19 169°; hydrogen bond O7-H···O9 2.12 Å; hydrogen bond O9-H···O11 2.06 Å", "relative_energy_kj_per_mol": 14.7}
{"conformer": "4", "shape": "O1-C2-O3-H13 -1°; O1-C2-C4-C5 -145°; C2-C4-C5-C6 65°; C4-C5-C6-O7 58°; C5-C6-O7-H19 70°; hydrogen bond O9-H···O11 2.04 Å", "relative_energy_kj_per_mol": 18.2}
{"conformer": "5", "shape": "O1-C2-O3-H13 0°; O1-C2-C4-C5 6°; C2-C4-C5-C6 -174°; C4-C5-C6-O7 63°; C5-C6-O7-H19 68°; hydrogen bond O9-H···O11 2.07 Å", "relative_energy_kj_per_mol": 21.4}

**COc1ccc(C[C@@H](O)N(C)C)cc1**

{"conformer": "1", "shape": "C1-O2-C3-C4 179°; C5-C6-C7-C8 79°; C6-C7-C8-O9 64°; C7-C8-O9-H23 -53°; C7-C8-N10-C11 -63°", "relative_energy_kj_per_mol": 0.0}
{"conformer": "2", "shape": "C1-O2-C3-C4 3°; C5-C6-C7-C8 -82°; C6-C7-C8-O9 72°; C7-C8-O9-H23 176°; C7-C8-N10-C11 77°", "relative_energy_kj_per_mol": 2.0}
{"conformer": "3", "shape": "C1-O2-C3-C4 0°; C5-C6-C7-C8 113°; C6-C7-C8-O9 174°; C7-C8-O9-H23 168°; C7-C8-N10-C11 85°", "relative_energy_kj_per_mol": 2.1}
{"conformer": "4", "shape": "C1-O2-C3-C4 -179°; C5-C6-C7-C8 -75°; C6-C7-C8-O9 75°; C7-C8-O9-H23 176°; C7-C8-N10-C11 77°", "relative_energy_kj_per_mol": 2.1}
{"conformer": "5", "shape": "C1-O2-C3-C4 179°; C5-C6-C7-C8 112°; C6-C7-C8-O9 174°; C7-C8-O9-H23 168°; C7-C8-N10-C11 85°", "relative_energy_kj_per_mol": 2.5}

**O=[N+]([O-])c1ccc([C@@H](CO)c2ccccc2)cc1**

{"conformer": "1", "shape": "O1-N2-C4-C5 -180°; C6-C7-C8-C9 -16°; C7-C8-C9-O10 70°; C8-C9-O10-H24 58°; C7-C8-C11-C12 -39°", "relative_energy_kj_per_mol": 0.0}
{"conformer": "2", "shape": "O1-N2-C4-C5 -1°; C6-C7-C8-C9 -19°; C7-C8-C9-O10 -171°; C8-C9-O10-H24 -60°; C7-C8-C11-C12 137°", "relative_energy_kj_per_mol": 2.1}
{"conformer": "3", "shape": "O1-N2-C4-C5 180°; C6-C7-C8-C9 85°; C7-C8-C9-O10 57°; C8-C9-O10-H24 -63°; C7-C8-C11-C12 73°", "relative_energy_kj_per_mol": 3.2}
{"conformer": "4", "shape": "O1-N2-C4-C5 -2°; C6-C7-C8-C9 149°; C7-C8-C9-O10 -59°; C8-C9-O10-H24 59°; C7-C8-C11-C12 143°", "relative_energy_kj_per_mol": 3.6}
{"conformer": "5", "shape": "O1-N2-C4-C5 -179°; C6-C7-C8-C9 94°; C7-C8-C9-O10 -177°; C8-C9-O10-H24 61°; C7-C8-C11-C12 68°", "relative_energy_kj_per_mol": 7.5}

**FC(F)[C@@]12CCCC[C@H]1CNCC2**

{"conformer": "1", "shape": "F1-C2-C4-C5 63°; C2 on C4 axial; C13 on C4 equatorial; C10 on C9 equatorial; C2 on C4 axial; C5 on C4 equatorial; C8 on C9 equatorial", "relative_energy_kj_per_mol": 0.0}
{"conformer": "2", "shape": "F1-C2-C4-C5 178°; C2 on C4 axial; C13 on C4 equatorial; C10 on C9 equatorial; C2 on C4 axial; C5 on C4 equatorial; C8 on C9 equatorial", "relative_energy_kj_per_mol": 8.7}
{"conformer": "3", "shape": "F1-C2-C4-C5 -66°", "relative_energy_kj_per_mol": 12.9}
{"conformer": "4", "shape": "F1-C2-C4-C5 63°", "relative_energy_kj_per_mol": 18.0}
{"conformer": "5", "shape": "F1-C2-C4-C5 -175°", "relative_energy_kj_per_mol": 22.5}

**C1CCC[C@@]23SC[C@@H]2OCC[C@@H]3CC1**

{"conformer": "1", "shape": "differs in other angles", "relative_energy_kj_per_mol": 0.0}
{"conformer": "2", "shape": "differs in other angles", "relative_energy_kj_per_mol": 0.1}
{"conformer": "3", "shape": "differs in other angles", "relative_energy_kj_per_mol": 5.1}
{"conformer": "4", "shape": "differs in other angles", "relative_energy_kj_per_mol": 16.8}

**C1CCC[C@@]23SC[C@H]2OCC[C@@H]3CC1**

{"conformer": "1", "shape": "differs in other angles", "relative_energy_kj_per_mol": 0.0}
{"conformer": "2", "shape": "differs in other angles", "relative_energy_kj_per_mol": 8.8}
{"conformer": "3", "shape": "differs in other angles", "relative_energy_kj_per_mol": 24.6}